**Geometry, calculated (isolated molecules, Å, at the energy minimum)**

C[C@@]1(NS(=O)(=O)c2nccnn2)CC[C@H]2C[C@H](C(=O)O)C[C@@H]2C1, C14H20N4O4S:

Rotational constants (GHz): 0.369, 0.157, 0.126

43
C14H20N4O4S
H -0.53 3.09 -4.59
N -0.46 -0.23 -4.06
C -2.51 0.14 2.33
N 0.93 2.11 -3.51
O 3.76 0.28 -3.13
N 0.66 -0.26 -3.34
H -1.80 1.96 1.29
O -4.72 0.75 1.78
O 3.00 1.96 -1.46
H 2.54 -2.28 0.75
H 1.07 -2.29 -0.24
H 0.71 1.47 -0.26
C -0.35 0.30 1.24
C -1.61 -1.05 2.74
O -4.17 -1.40 1.50
S 2.82 0.74 -2.17
H -2.20 0.62 0.21
C 2.75 0.37 1.18
C 1.84 -0.33 0.17
C -1.75 0.88 1.18
H -2.67 0.83 3.16
H 3.70 -0.17 1.24
H 0.17 0.76 2.09
C -0.18 2.13 -4.23
H 1.20 -1.49 2.71
C -3.86 -0.29 1.84
H -1.80 0.95 -5.07
H -2.19 -1.95 2.89
H 2.30 0.39 2.16
H -0.04 -0.03 -0.84
H -5.54 0.40 1.42
H 0.51 -2.96 2.04
C 0.51 0.42 -0.01
H 2.96 1.39 0.86
N 2.58 -0.45 -1.12
C 1.29 0.89 -3.11
C -0.61 -1.16 1.60
H -1.09 -0.81 3.66
C -0.88 0.95 -4.49
C 1.58 -1.78 0.59
C 0.69 -1.90 1.83
H 2.49 -1.34 -1.59
H -1.12 -1.61 0.74

Cn1nncc1SCC(=O)NC(N)=O, C6H9N5O2S:

Rotational constants (GHz): 0.986, 0.409, 0.362

23
C6H9N5O2S
N -0.51 -2.10 3.03
C -1.39 -1.89 2.04
N 1.81 -0.47 -2.58
C -0.39 0.36 1.61
H 0.21 -1.41 3.22
S -1.24 1.28 -0.93
H 0.85 2.54 -2.82
H -1.25 2.28 1.20
C -0.04 0.19 -1.56
H -0.72 -1.91 -1.30
O 0.52 0.32 2.41
H -0.47 -3.03 3.41
H 0.42 2.07 0.66
H 2.48 1.83 -3.03
C -0.00 -1.19 -1.65
C 1.62 1.92 -2.37
N 1.11 0.58 -2.16
H 1.93 2.36 -1.42
O -2.21 -2.68 1.64
H -2.00 -0.49 0.70
N 1.14 -1.55 -2.27
C -0.55 1.59 0.72
N -1.33 -0.61 1.45

Cc1cc(C(F)F)c(S(N)(=O)=O)cc1OC(F)(F)F, C9H8F5NO3S:

Rotational constants (GHz): 0.539, 0.228, 0.177

27
C9H8F5NO3S
H -0.85 -2.68 -2.56
C -0.39 0.57 0.94
F 1.15 -2.20 2.79
C 0.31 -1.64 0.33
C -0.79 0.80 -0.37
H -0.18 -0.87 3.45
H -1.25 1.74 -0.64
O -1.51 2.85 1.46
F -0.26 2.04 -3.00
H 0.74 3.59 2.13
O -1.02 1.29 3.33
H 0.74 -2.59 0.61
C -0.07 -1.44 -1.00
S -0.66 1.89 2.09
C -0.61 -0.20 -1.31
C 0.17 -0.66 1.30
O -1.07 -0.00 -2.62
F -0.82 0.75 -4.62
H 1.35 2.25 2.98
C 0.09 -2.50 -2.04
F 1.60 -0.08 3.07
C -0.30 0.78 -3.41
N 0.81 2.59 2.21
H 0.83 -2.21 -2.78
C 0.61 -0.95 2.71
H 0.42 -3.43 -1.58
F 0.96 0.34 -3.47